**Computed vibrations (gas phase, harmonic)**

**CCCOC(=O)[C@@H](N)C#N, C6H10N2O2**

Vibrational wavenumbers, cm⁻¹: 37, 50, 74, 122, 145, 208, 222, 241, 255, 304, 361, 411, 436, 501, 588, 676, 771, 782, 851, 884, 887, 940, 961, 984, 1078, 1127, 1145, 1193, 1204, 1270, 1304, 1321, 1341, 1386, 1403, 1422, 1434, 1492, 1499, 1511, 1516, 1645, 1813, 2280, 3042, 3048, 3082, 3086, 3094, 3120, 3130, 3147, 3514, 3612
Zero-point energy: 102.9 kcal/mol
Entropy at 298.15 K (vibrations below 60 cm^-1 counted as 60): 436.8 J/(mol K)
Rotational constants (GHz): 1.978, 0.938, 0.720

**CC(=O)OBCCO, C4H9BO3**

Vibrational wavenumbers, cm⁻¹: 57, 84, 116, 127, 167, 189, 254, 378, 451, 468, 558, 612, 662, 768, 820, 882, 903, 952, 1021, 1064, 1078, 1087, 1140, 1162, 1215, 1272, 1278, 1356, 1387, 1413, 1450, 1475, 1477, 1486, 1531, 1801, 2650, 3027, 3045, 3066, 3089, 3108, 3140, 3185, 3756
Zero-point energy: 86.1 kcal/mol
Entropy at 298.15 K (vibrations below 60 cm^-1 counted as 60): 396.2 J/(mol K)
Rotational constants (GHz): 4.090, 1.292, 1.135

**C=C(n1cncn1)S(N)(=O)=O, C4H6N4O2S**

Vibrational wavenumbers, cm⁻¹: 60, 78, 119, 182, 238, 255, 311, 338, 379, 458, 485, 540, 608, 633, 654, 683, 704, 758, 806, 873, 903, 913, 957, 966, 1019, 1120, 1133, 1176, 1214, 1246, 1268, 1319, 1396, 1420, 1438, 1473, 1547, 1605, 1689, 3166, 3273, 3275, 3277, 3492, 3624
Zero-point energy: 75.9 kcal/mol
Entropy at 298.15 K (vibrations below 60 cm^-1 counted as 60): 409.4 J/(mol K)
Rotational constants (GHz): 2.133, 0.754, 0.655

**COCCN(C=O)CCc1ccccc1, C12H17NO2**

Vibrational wavenumbers, cm⁻¹: 29, 38, 55, 63, 91, 120, 127, 141, 197, 234, 256, 302, 325, 350, 378, 412, 415, 439, 502, 550, 576, 629, 647, 714, 765, 778, 800, 862, 872, 918, 939, 965, 990, 1006, 1019, 1026, 1029, 1047, 1050, 1052, 1102, 1110, 1166, 1172, 1188, 1193, 1197, 1214, 1234, 1248, 1260, 1283, 1332, 1352, 1359, 1376, 1393, 1408, 1425, 1428, 1453, 1470, 1481, 1487, 1493, 1497, 1498, 1513, 1528, 1533, 1632, 1654, 1734, 2991, 2996, 2998, 3039, 3046, 3048, 3052, 3060, 3090, 3116, 3117, 3139, 3163, 3182, 3191, 3200, 3208
Zero-point energy: 172.6 kcal/mol
Entropy at 298.15 K (vibrations below 60 cm^-1 counted as 60): 515.3 J/(mol K)
Rotational constants (GHz): 0.828, 0.430, 0.384